Computed forces (±0.2 kcal/mol/Å), one bond to hydrogen stretched or pressed. Atoms in the order of the SMILES, hydrogens last

molecule	bond	relaxed length (Å)	length (Å)	force on H, away from its neighbour (kcal/mol/Å)	energy above the relaxed shape (kcal/mol)
C#CCO/C=C\c1ccco1	C3–H14	1.092	1.420	-98.2	22.0
Clc1ccc(/C=C/C=C\C=C\C2CC2)cc1	C7–H20	1.083	1.191	-63.9	3.8
O=C(Cc1ccc([N+](=O)[O-])cc1)OO	C3–H16	1.089	1.306	-91.3	12.1